Conformers, computed (gas phase, atoms numbered as in the SMILES, hydrogens last, machine-learned potential, ±0.4 kJ/mol)

CC(C)(CS)C1(NN)CCCC1

| conformer | shape | ΔE (kJ/mol) |
| --- | --- | --- |
| 1 | C1-C2-C4-S5 -57°; C2-C4-S5-H21 79°; C1-C2-C6-N7 -66°; C2-C6-N7-N8 174°; C6-N7-N8-H23 155° | 0.00 |
| 2 | C1-C2-C4-S5 65°; C2-C4-S5-H21 -80°; C1-C2-C6-N7 66°; C2-C6-N7-N8 92°; C6-N7-N8-H23 -153° | 2.28 |
| 3 | C1-C2-C4-S5 -50°; C2-C4-S5-H21 -165°; C1-C2-C6-N7 -173°; C2-C6-N7-N8 91°; C6-N7-N8-H23 90° | 4.72 |
| 4 | C1-C2-C4-S5 172°; C2-C4-S5-H21 62°; C1-C2-C6-N7 -72°; C2-C6-N7-N8 170°; C6-N7-N8-H23 89° | 5.08 |
| 5 | C1-C2-C4-S5 -51°; C2-C4-S5-H21 -77°; C1-C2-C6-N7 67°; C2-C6-N7-N8 91°; C6-N7-N8-H23 -150° | 6.16 |

CC(C)(CS)[C@H]1N[C@H]2c3cccnc3CC[C@]2(O)CO1

| conformer | shape | ΔE (kJ/mol) |
| --- | --- | --- |
| 1 | C1-C2-C4-S5 65°; C2-C4-S5-H29 81°; C1-C2-C6-N7 65°; C16-C17-O18-H40 -157°; C2 on C6 equatorial; C9 on C8 equatorial; C16 on C17 equatorial; O18 on C17 axial; hydrogen bond O18-H···O20 2.23 Å | 0.00 |
| 2 | C1-C2-C4-S5 64°; C2-C4-S5-H29 -73°; C1-C2-C6-N7 62°; C16-C17-O18-H40 -156°; C2 on C6 equatorial; C9 on C8 equatorial; C16 on C17 equatorial; O18 on C17 axial; hydrogen bond O18-H···O20 2.22 Å | 0.57 |
| 3 | C1-C2-C4-S5 -62°; C2-C4-S5-H29 74°; C1-C2-C6-N7 179°; C16-C17-O18-H40 -157°; C2 on C6 equatorial; C9 on C8 equatorial; C16 on C17 equatorial; O18 on C17 axial; hydrogen bond O18-H···O20 2.23 Å | 1.92 |
| 4 | C1-C2-C4-S5 75°; C2-C4-S5-H29 -45°; C1-C2-C6-N7 -169°; C16-C17-O18-H40 -167°; C2 on C6 equatorial; C9 on C8 equatorial; C16 on C17 equatorial; O18 on C17 axial | 5.50 |
| 5 | C1-C2-C4-S5 61°; C2-C4-S5-H29 -75°; C1-C2-C6-N7 178°; C16-C17-O18-H40 60°; C2 on C6 equatorial; C9 on C8 equatorial; C16 on C17 equatorial; O18 on C17 axial | 14.12 |

CC(C)(CS)[C@H]1N[C@H]2c3cccnc3CC[C@@]2(O)CO1

| conformer | shape | ΔE (kJ/mol) |
| --- | --- | --- |
| 1 | C1-C2-C4-S5 -63°; C2-C4-S5-H29 74°; C1-C2-C6-N7 178°; C16-C17-O18-H40 -61°; C2 on C6 equatorial; C9 on C8 equatorial; C16 on C17 axial; O18 on C17 equatorial | 0.00 |
| 2 | C1-C2-C4-S5 63°; C2-C4-S5-H29 74°; C1-C2-C6-N7 -60°; C16-C17-O18-H40 50°; C2 on C6 equatorial; C9 on C8 equatorial; C16 on C17 axial; O18 on C17 equatorial | 4.66 |
| 3 | C1-C2-C4-S5 63°; C2-C4-S5-H29 79°; C1-C2-C6-N7 180°; C16-C17-O18-H40 50°; C2 on C6 equatorial; C9 on C8 equatorial; C16 on C17 axial; O18 on C17 equatorial | 5.38 |
| 4 | C1-C2-C4-S5 69°; C2-C4-S5-H29 -172°; C1-C2-C6-N7 -169°; C16-C17-O18-H40 -58°; C2 on C6 equatorial; C9 on C8 equatorial; C16 on C17 axial; O18 on C17 equatorial | 6.73 |
| 5 | C1-C2-C4-S5 -62°; C2-C4-S5-H29 76°; C1-C2-C6-N7 179°; C16-C17-O18-H40 -175°; C2 on C6 equatorial; C9 on C8 equatorial; C16 on C17 axial; O18 on C17 equatorial | 13.60 |

CC(C)(CS)[C@H]1N[C@@H]2c3cccnc3CC[C@@]2(O)CO1

| conformer | shape | ΔE (kJ/mol) |
| --- | --- | --- |
| 1 | C1-C2-C4-S5 66°; C2-C4-S5-H29 79°; C1-C2-C6-N7 67°; C16-C17-O18-H40 -55° | 0.00 |
| 2 | C1-C2-C4-S5 -60°; C2-C4-S5-H29 -73°; C1-C2-C6-N7 -58°; C16-C17-O18-H40 -55° | 5.44 |
| 3 | C1-C2-C4-S5 -62°; C2-C4-S5-H29 -76°; C1-C2-C6-N7 57°; C16-C17-O18-H40 -60° | 6.92 |
| 4 | C1-C2-C4-S5 174°; C2-C4-S5-H29 67°; C1-C2-C6-N7 -65°; C16-C17-O18-H40 59° | 7.03 |
| 5 | C1-C2-C4-S5 64°; C2-C4-S5-H29 -72°; C1-C2-C6-N7 60°; C16-C17-O18-H40 63° | 7.29 |